Bonds broken and formed, calculated (isolated molecules, 298.15 K, bond dissociation enthalpies in kcal/mol, from a machine-learned potential, ±0.5 kcal/mol):

NCc1cc(O)nnn1 + chloromethane (CCl) → methane (C) + NCc1nnnc(O)c1Cl: ΔH -1.5 kcal/mol
  broken: H-C in NCc1cc(O)nnn1 113.4, C-Cl in chloromethane (CCl) 83.6
  formed: H-C in methane (C) 104.7, C-Cl in NCc1nnnc(O)c1Cl 93.8

OCC(CCl)CCCl + chlorine (ClCl) → OCC(CCl)C(Cl)CCl + hydrogen chloride (Cl): ΔH -28.3 kcal/mol
  broken: C-H in OCC(CCl)CCCl 98.5, Cl-Cl in chlorine (ClCl) 57.8
  formed: C-Cl in OCC(CCl)C(Cl)CCl 81.6, H-Cl in hydrogen chloride (Cl) 103.0

COc1cc(CN)on1 + chloromethane (CCl) → methylamine (CN) + COc1cc(CCl)on1: ΔH 3.6 kcal/mol
  broken: N-C in COc1cc(CN)on1 73.3, C-Cl in chloromethane (CCl) 83.6
  formed: N-C in methylamine (CN) 84.2, C-Cl in COc1cc(CCl)on1 69.1

Fc1ccc(S)nc1 + hydrogen chloride (Cl) → Fc1cnc(S)c(Cl)c1 + hydrogen ([H][H]): ΔH 16.3 kcal/mol
  broken: C-H in Fc1ccc(S)nc1 113.5, Cl-H in hydrogen chloride (Cl) 103.0
  formed: C-Cl in Fc1cnc(S)c(Cl)c1 96.1, H-H in hydrogen ([H][H]) 104.1